Isomers (calculated, gas phase, 298.15 K)

**C6H12BrN (±1.5 kJ/mol)**

isomer: ΔH relative to the lowest isomer listed (kJ/mol)
- Br[C@@H]1CCCCCN1: 0
- CN1CCC(Br)CC1: 8
- Br[C@@H]1CCCCNC1: 17
- CC(C)(C)C(=N)CBr: 20
- C=C(C)[C@@H](Br)CCN: 44
- CC(C)C/C=N/CBr: 46
- C=CCC[C@@H](Br)CN: 56
- CC1CCN(Br)CC1: 68
- N[C@@H](CBr)CC1CC1: 79
- NCC[C@@H](Br)C1CC1: 79
- NC[C@@H](CBr)C1CC1: 84
- CC(C)(C)[C@@H]1N[C@H]1Br: 84

**C5H9NS (±0.7 kJ/mol)**

- C1CN[C@@H]2S[C@@H]2C1: 0
- C1CN[C@@H]2S[C@H]2C1: 133

**C5H5BrF2 (±0.8 kJ/mol)**

- C=C(/C=C/Br)C(F)F: 0
- C=C(/C=C\Br)C(F)F: 8